# Deprotonation enthalpies, computed (gas phase, 298.15 K, ±0.5 kcal/mol)

## C#CCCC(N)(S)C#N

| ion formed | atom | deprotonation enthalpy (kcal/mol) |
| --- | --- | --- |
| C#CCCC(N)([S-])C#N | S | 330.8 |
| [C-]#CCCC(N)(S)C#N | C | 366.8 |

## C#CCCC(N)C#N

| ion formed | atom | deprotonation enthalpy (kcal/mol) |
| --- | --- | --- |
| [C-]#CCCC(N)C#N | C | 368.7 |
| C#CCC[C-](N)C#N | C | 370.8 |
| C#CCCC([NH-])C#N | N | 373.3 |

## C=C(C)C(N)(C#N)CO

| ion formed | atom | deprotonation enthalpy (kcal/mol) |
| --- | --- | --- |
| C=C(C)C(N)(C#N)C[O-] | O | 355.3 |
| C=C(C)C([NH-])(C#N)CO | N | 362.7 |

## C=C(C)CC(N)(C#N)CCO

| ion formed | atom | deprotonation enthalpy (kcal/mol) |
| --- | --- | --- |
| C=C(C)CC(N)(C#N)CC[O-] | O | 358.3 |
| C=C(C)CC([NH-])(C#N)CCO | N | 362.2 |

## C=CC(C)(N)C#N

| ion formed | atom | deprotonation enthalpy (kcal/mol) |
| --- | --- | --- |
| C=CC(C)([NH-])C#N | N | 373.6 |

## C=CCC(C)(N)C#N

| ion formed | atom | deprotonation enthalpy (kcal/mol) |
| --- | --- | --- |
| C=CCC(C)([NH-])C#N | N | 376.1 |

## C=CCC(N)(C#N)COc1ccccc1

| ion formed | atom | deprotonation enthalpy (kcal/mol) |
| --- | --- | --- |
| C=CCC([NH-])(C#N)COc1ccccc1 | N | 369.0 |

## C=CCC(N)(C#N)c1ccc(C#N)cc1

| ion formed | atom | deprotonation enthalpy (kcal/mol) |
| --- | --- | --- |
| C=CCC([NH-])(C#N)c1ccc(C#N)cc1 | N | 361.8 |